**Electron affinities of radicals (calculated, isolated molecules, 298.15 K, ±0.6 kcal/mol)**

radical                        anion                           electron affinity (kcal/mol)
[CH2]C(=O)CC(=O)CC(O)c1ccccc1  [CH2-]C(=O)CC(=O)CC(O)c1ccccc1  60.4
CC(=O)CC(=O)[CH]C(O)c1ccccc1   CC(=O)CC(=O)[CH-]C(O)c1ccccc1   63.4
CC(=O)CC(=O)CC([O])c1ccccc1    CC(=O)CC(=O)CC([O-])c1ccccc1    70.5
CC(=O)[CH]C(=O)CC(O)c1ccccc1   CC(=O)[CH-]C(=O)CC(O)c1ccccc1   75.7